**Calculated electron affinities of radicals (gas phase, 298.15 K, machine-learned potential, ±0.5 kcal/mol)**

radical: anion; electron affinity (kcal/mol)
N#Cc1cccc(C[O])n1: N#Cc1cccc(C[O-])n1; 60.2
N#Cc1cccc([NH])n1: N#Cc1cccc([NH-])n1; 61.9
Fc1cccc([S])n1: Fc1cccc([S-])n1; 65.5
N#Cc1cccc([S])n1: N#Cc1cccc([S-])n1; 72.9
N#Cc1cccc(C([NH])=O)n1: N#Cc1cccc(C([NH-])=O)n1; 77.9
N#Cc1cccc([O])n1: N#Cc1cccc([O-])n1; 79.0